Calculated acidities of Nc1ccncn1 (gas phase, 298.15 K, from a machine-learned potential, ±1.8 kJ/mol)

ion formed     atom  deprotonation enthalpy (kJ/mol)
[NH-]c1ccncn1  N     1476.0